# Proton affinities (calculated, isolated molecules, 298.15 K, machine-learned potential, ±0.6 kcal/mol)

## NCC(O)Cc1ccc([N+](=O)[O-])cc1

ion formed                          atom  proton affinity (kcal/mol)
[NH3+]CC(O)Cc1ccc([N+](=O)[O-])cc1  N     220.3

## COC(=O)c1cc(S(C)(=O)=O)nc(C(=O)OC)n1

ion formed                                atom  proton affinity (kcal/mol)
COC(=O)c1cc(S(C)(=O)=O)nc(C(=O)OC)[nH+]1  N     215.0
COC(=O)c1cc(S(C)(=O)=O)[nH+]c(C(=O)OC)n1  N     211.0
COC(=O)c1cc(S(C)(=O)=O)nc(C(=[OH+])OC)n1  O     203.0
COC(=O)c1nc(C(=[OH+])OC)cc(S(C)(=O)=O)n1  O     200.7
COC(=O)c1cc(S(C)(=O)=[OH+])nc(C(=O)OC)n1  O     195.3
COC(=O)c1cc(S(C)(=O)=O)nc(C(=O)[OH+]C)n1  O     186.5

## C=CCNC=CCCl

ion formed        atom  proton affinity (kcal/mol)
C=CC[NH2+]C=CCCl  N     216.3

## COc1ccc(C(C)=CCC(=O)O)cc1

ion formed                     atom  proton affinity (kcal/mol)
COc1ccc(C(C)=CCC(O)=[OH+])cc1  O     201.8
C[OH+]c1ccc(C(C)=CCC(=O)O)cc1  O     190.0

## CC(N=O)N(C)C

ion formed        atom  proton affinity (kcal/mol)
CC(N=O)[NH+](C)C  N     221.4